Deprotonation enthalpies of CS(=O)(=O)CC#CCC#N, calculated (isolated molecules, 298.15 K, from a machine-learned potential, ±0.02 eV):

{"ion_formed": "CS(=O)(=O)CC#C[CH-]C#N", "atom": "C", "deprotonation_enthalpy_ev": 14.608}
{"ion_formed": "CS(=O)(=O)[CH-]C#CCC#N", "atom": "C", "deprotonation_enthalpy_ev": 14.838}
{"ion_formed": "[CH2-]S(=O)(=O)CC#CCC#N", "atom": "C", "deprotonation_enthalpy_ev": 15.499}